**Geometry and vibrations (calculated, isolated molecules, Å, at the energy minimum)**

**CC(C)CO[SiH2]Br, C4H11BrOSi**

18
CC(C)CO[SiH2]Br
O -0.1736 -0.1880 1.4811
H 1.0541 0.8362 0.1699
C -0.4367 -0.2746 -0.9108
C 0.3432 -0.3049 -2.2187
H -0.3293 -0.4371 -3.0648
H 1.0693 -1.1176 -2.2348
H -0.9819 1.8097 -1.0507
H 1.2805 -0.9227 0.2136
H -2.0166 0.8707 0.0310
Br 1.9507 -1.8247 3.1715
H 0.8818 0.6331 -2.3670
H -0.4948 -0.2355 3.9424
C -1.4695 0.8426 -0.9089
C 0.5338 -0.1254 0.2430
H -0.9485 -1.2311 -0.7778
Si 0.5521 -0.1256 2.9264
H 1.3700 1.0879 3.0743
H -2.1846 0.7069 -1.7195

Harmonic vibrations (cm^-1): 15, 45, 105, 132, 205, 222, 253, 298, 342, 419, 425, 447, 622, 747, 844, 848, 900, 929, 936, 968, 977, 988, 1134, 1164, 1195, 1213, 1298, 1336, 1384, 1408, 1418, 1433, 1495, 1498, 1511, 1516, 1521, 2270, 2318, 3000, 3029, 3030, 3040, 3061, 3100, 3106, 3118, 3130
Zero-point energy: 385 kJ/mol
Entropy at 298.15 K (vibrations below 60 cm^-1 counted as 60): 418.7 J/(mol K)
Rotational constants (GHz): 3.245, 0.536, 0.476

**CC(C)CO[SiH2]CF, C5H13FOSi**

21
CC(C)CO[SiH2]CF
C -0.1453 0.2832 0.1347
H -3.5202 0.8183 -0.2194
H 0.2067 1.1960 -0.3608
C -2.5011 1.0523 0.0850
H -2.4941 1.1915 1.1660
H 2.8708 0.5150 -0.6846
O 0.7378 -0.7959 -0.1639
H 2.4592 -1.3963 2.4059
C -1.5438 -0.0519 -0.3435
H 2.9320 -1.9186 -0.5584
H -0.8770 -1.0340 -2.1542
F 2.3685 0.6227 2.3608
H -0.1471 0.4649 1.2120
H -1.3027 0.6676 -2.3642
H -1.8337 -0.9855 0.1461
H 3.9471 -0.5715 1.9336
C 2.8617 -0.5735 1.8128
H -2.2253 2.0006 -0.3797
H -2.5733 -0.5416 -2.1814
Si 2.3547 -0.6864 0.0038
C -1.5749 -0.2570 -1.8506

Harmonic vibrations (cm^-1): 16, 40, 65, 116, 136, 203, 222, 239, 253, 314, 341, 418, 435, 580, 670, 745, 807, 841, 849, 923, 934, 940, 960, 975, 987, 1030, 1132, 1164, 1196, 1213, 1248, 1298, 1326, 1336, 1383, 1407, 1417, 1434, 1471, 1495, 1498, 1511, 1517, 1522, 2242, 2273, 2994, 3029, 3030, 3037, 3038, 3061, 3094, 3101, 3106, 3117, 3131
Zero-point energy: 460 kJ/mol
Entropy at 298.15 K (vibrations below 60 cm^-1 counted as 60): 436.5 J/(mol K)
Rotational constants (GHz): 3.004, 0.781, 0.651

**CC(C)CO[SiH2]P(C)C, C6H17OPSi**

26
CC(C)CO[SiH2]P(C)C
C 0.6076 -1.1773 -0.7952
H 0.5076 -4.2138 0.8108
H 1.9743 1.4809 -1.9211
Si 0.5574 1.4034 -1.4933
H 0.7994 2.2057 1.5120
C 0.9432 3.1656 1.0172
H -1.6366 1.8299 0.6662
H 1.6495 -1.2861 -1.1142
C -1.1171 -1.9846 0.8328
H 0.9847 -1.7918 1.1926
P -0.0557 3.3138 -0.5339
H -1.7952 -2.2892 0.0327
H -2.3865 2.6182 -0.7365
H 1.7091 -3.6243 -0.3378
H 1.9995 3.2931 0.7839
O 0.3592 0.1725 -0.4232
C -1.7038 2.7587 0.1007
H -0.0347 -1.4517 -1.6412
H -1.3021 -2.6290 1.6920
H -2.1140 3.5390 0.7409
C 0.6696 -3.5315 -0.0226
C 0.3289 -2.1012 0.3742
H -0.2732 1.1556 -2.6959
H 0.6509 3.9656 1.6965
H -1.3581 -0.9606 1.1109
H 0.0359 -3.8608 -0.8484

Harmonic vibrations (cm^-1): 18, 29, 55, 71, 133, 139, 156, 191, 197, 220, 237, 246, 254, 277, 364, 418, 440, 475, 548, 674, 717, 746, 833, 834, 847, 868, 894, 926, 935, 939, 969, 971, 980, 987, 1116, 1163, 1193, 1212, 1295, 1314, 1330, 1335, 1382, 1406, 1416, 1431, 1468, 1477, 1480, 1485, 1495, 1497, 1510, 1515, 1521, 2210, 2212, 2984, 3024, 3028, 3030, 3031, 3033, 3043, 3099, 3104, 3115, 3118, 3121, 3125, 3126, 3127
Zero-point energy: 581 kJ/mol
Entropy at 298.15 K (vibrations below 60 cm^-1 counted as 60): 494.2 J/(mol K)
Rotational constants (GHz): 2.176, 0.498, 0.467

**CC(C)[SiH2]OCC=O, C5H12O2Si**

20
CC(C)[SiH2]OCC=O
H -2.8728 0.5160 1.6921
H 1.1663 -0.4507 1.9580
C 2.2813 -0.0371 -1.5348
H -1.1679 -2.0616 1.3354
H 1.1468 1.5923 0.6848
H 1.9884 1.2853 -3.2830
C -1.1111 -0.0336 0.5511
C -1.7890 0.6246 1.7555
H -1.4691 0.1597 2.6906
H -1.5654 1.6901 1.8184
H -2.5739 -1.6266 0.3686
O 0.3281 1.2052 -2.1438
O 1.5658 -0.6282 -0.5010
H 3.1395 0.5438 -1.1692
H -1.4267 0.4780 -0.3601
H -1.0363 -1.9849 -0.4213
C 1.4640 0.8900 -2.3946
H 2.6887 -0.8202 -2.1804
C -1.4914 -1.5119 0.4485
Si 0.7348 0.1696 0.6851

Harmonic vibrations (cm^-1): 34, 64, 79, 128, 160, 209, 224, 232, 262, 288, 319, 380, 611, 662, 703, 742, 772, 809, 891, 901, 912, 933, 977, 990, 1036, 1104, 1107, 1193, 1227, 1279, 1292, 1340, 1394, 1401, 1403, 1421, 1475, 1495, 1504, 1514, 1515, 1793, 2222, 2224, 2934, 2983, 3018, 3019, 3053, 3059, 3085, 3091, 3099, 3107
Zero-point energy: 429 kJ/mol
Entropy at 298.15 K (vibrations below 60 cm^-1 counted as 60): 428.1 J/(mol K)
Rotational constants (GHz): 2.833, 1.009, 0.938

**CC(C)[SiH2]OCN, C4H13NOSi**

20
CC(C)[SiH2]OCN
H -1.9090 0.6566 0.1251
H 0.7530 -1.8114 0.0972
H -3.3589 -1.1828 -0.7456
H 3.1944 2.1212 -0.1258
O 1.1023 0.6979 0.4894
H -0.2027 -0.8408 2.0666
C 2.3918 0.7438 1.1052
H 2.2757 0.6119 2.1823
C -1.1408 0.0702 -1.7921
H 2.5238 2.7502 1.2222
C -2.4367 -1.3994 -0.2043
H -0.6665 -0.7893 -2.2701
H 3.0013 -0.0717 0.7124
C -1.4544 -0.2315 -0.3254
H -2.0557 0.2898 -2.3452
N 3.0656 1.9757 0.8655
Si 0.0983 -0.5925 0.6355
H -0.4689 0.9213 -1.8923
H -2.6996 -1.6100 0.8327
H -2.0130 -2.3093 -0.6335

Harmonic vibrations (cm^-1): 26, 60, 75, 80, 194, 212, 226, 267, 297, 362, 372, 430, 606, 690, 742, 778, 889, 904, 922, 934, 940, 988, 993, 1028, 1060, 1109, 1173, 1196, 1267, 1282, 1327, 1403, 1403, 1422, 1428, 1496, 1504, 1515, 1516, 1529, 1678, 2201, 2210, 3022, 3022, 3024, 3034, 3082, 3088, 3092, 3101, 3114, 3523, 3610
Zero-point energy: 451 kJ/mol
Entropy at 298.15 K (vibrations below 60 cm^-1 counted as 60): 421.2 J/(mol K)
Rotational constants (GHz): 5.109, 0.937, 0.837